## Bond strengths (computed, isolated molecules, 298.15 K, some bonds left out, from a machine-learned potential, ±0.4 kcal/mol)

### NC1C(=O)NC1CF

bond: radicals formed; bond dissociation enthalpy (kcal/mol)
- C-F: [CH2]C1NC(=O)C1N + [F] (fluorine atom); 111.4
- C-H: NC1C(=O)NC1[CH]F + [H] (hydrogen atom); 99.3
- N-H: [NH]C1C(=O)NC1CF + [H] (hydrogen atom); 99.1
- C-H: NC1[C](CF)NC1=O + [H] (hydrogen atom); 96.8
- C-C: NC1[CH]NC1=O + [CH2]F; 91.0
- C-N: [NH2] (amino radical) + O=C1[CH]C(CF)N1; 87.9
- C-H: N[C]1C(=O)NC1CF + [H] (hydrogen atom); 87.4

### C#CC=CC=CS

- C-C: [C]#C + [CH]=CC=CS; 140.3
- C-H: [C]#CC=CC=CS + [H] (hydrogen atom); 125.9
- C-C: [CH]=CC#C + [CH]=CS; 120.2
- C-H: C#CC=CC=[C]S + [H] (hydrogen atom); 105.8
- C-H: C#C[C]=CC=CS + [H] (hydrogen atom); 102.9
- C-H: C#CC=[C]C=CS + [H] (hydrogen atom); 101.4
- C-H: C#CC=C[C]=CS + [H] (hydrogen atom); 99.6
- C-S: [CH]=CC=CC#C + [SH] (sulfanyl radical); 88.1
- S-H: C#CC=CC=C[S] + [H] (hydrogen atom); 76.4

### C=NC(=O)CC(C)(C)C

- C-H: [CH2]C(C)(C)CC(=O)N=C + [H] (hydrogen atom); 102.2
- C-H: [CH]=NC(=O)CC(C)(C)C + [H] (hydrogen atom); 97.5
- C-H: C=NC(=O)[CH]C(C)(C)C + [H] (hydrogen atom); 92.5
- C-C: C=NC(=O)C[C](C)C + [CH3] (methyl radical); 86.2
- C-C: [CH2]C(=O)N=C + C[C](C)C (tert-butyl radical); 81.0
- C-N: C=[N] + CC(C)(C)C[C]=O; 72.7
- C-C: C=N[C]=O + [CH2]C(C)(C)C; 70.1

### CCCN=CCF

- C-H: [CH2]CCN=CCF + [H] (hydrogen atom); 101.7
- C-H: C[CH]CN=CCF + [H] (hydrogen atom); 99.7
- C-F: [CH2]C=NCCC + [F] (fluorine atom); 99.4
- C-H: CCCN=[C]CF + [H] (hydrogen atom); 97.7
- C-C: [CH3] (methyl radical) + [CH2]CN=CCF; 90.5
- C-C: [CH]=NCCC + [CH2]F; 89.9
- C-H: CCCN=C[CH]F + [H] (hydrogen atom); 87.3
- C-H: CC[CH]N=CCF + [H] (hydrogen atom); 85.9
- C-C: [CH2]C (ethyl radical) + [CH2]N=CCF; 77.7
- C-N: [CH2]CC + [N]=CCF; 76.9

### O=NCCCF

- C-F: [CH2]CCN=O + [F] (fluorine atom); 113.0
- C-H: O=NCC[CH]F + [H] (hydrogen atom); 99.6
- C-H: O=NC[CH]CF + [H] (hydrogen atom); 98.9
- C-C: [CH2]CN=O + [CH2]F; 90.6
- C-H: O=N[CH]CCF + [H] (hydrogen atom); 69.4
- C-C: [CH2]N=O + [CH2]CF; 60.8
- C-N: [N]=O + [CH2]CCF; 39.9

### Oc1cncc(S)c1

- C-H: Oc1[c]c(S)cnc1 + [H] (hydrogen atom); 113.9
- C-O: [OH] (hydroxyl radical) + Sc1c[c]cnc1; 111.3
- C-H: Oc1cn[c]c(S)c1 + [H] (hydrogen atom); 108.2
- C-H: Oc1[c]ncc(S)c1 + [H] (hydrogen atom); 106.9
- O-H: [O]c1cncc(S)c1 + [H] (hydrogen atom); 88.6
- C-S: Oc1c[c]cnc1 + [SH] (sulfanyl radical); 87.7
- S-H: Oc1cncc([S])c1 + [H] (hydrogen atom); 81.0